## Calculated bond dissociation enthalpies (isolated molecules, 298.15 K, from a machine-learned potential, ±2 kJ/mol)

### CC(C)(C)C=CCC(F)(F)F

bond: radicals formed | bond dissociation enthalpy (kJ/mol)
C-C: [CH3] + C[C](C)C=CCC(F)(F)F | 306.8
C-C: C[C](C)C + [CH]=CCC(F)(F)F | 414.3
C-C: [CH]=CC(C)(C)C + [CH2]C(F)(F)F | 434.4
C-C: [CH2]C=CC(C)(C)C + F[C](F)F | 365.1
C-F: CC(C)(C)C=CC[C](F)F + [F] | 535.5
C-H: [CH2]C(C)(C)C=CCC(F)(F)F + [H] | 428.6
C-H: CC(C)(C)[C]=CCC(F)(F)F + [H] | 453.9
C-H: CC(C)(C)C=[C]CC(F)(F)F + [H] | 458.8
C-H: CC(C)(C)C=C[CH]C(F)(F)F + [H] | 368.6

### CC(C)(C)C=CCCl

C-C: [CH3] + C[C](C)C=CCCl | 304.4
C-C: C[C](C)C + [CH]=CCCl | 414.5
C-C: [CH]=CC(C)(C)C + [CH2]Cl | 415.4
C-Cl: [CH2]C=CC(C)(C)C + [Cl] | 294.6
C-H: [CH2]C(C)(C)C=CCCl + [H] | 428.5
C-H: CC(C)(C)[C]=CCCl + [H] | 453.9
C-H: CC(C)(C)C=[C]CCl + [H] | 452.7
C-H: CC(C)(C)C=C[CH]Cl + [H] | 353.7

### CC(C)(C)C=CCS

C-C: [CH3] + C[C](C)C=CCS | 305.2
C-C: C[C](C)C + [CH]=CCS | 412.5
C-C: [CH]=CC(C)(C)C + [CH2]S | 397.1
C-S: [CH2]C=CC(C)(C)C + [SH] | 255.8
C-H: [CH2]C(C)(C)C=CCS + [H] | 428.1
C-H: CC(C)(C)[C]=CCS + [H] | 453.5
C-H: CC(C)(C)C=[C]CS + [H] | 457.4
C-H: CC(C)(C)C=C[CH]S + [H] | 348.3
S-H: CC(C)(C)C=CC[S] + [H] | 366.5

### CC(C)(C)C=CCS(C)(=O)=O

C-C: [CH3] + C[C](C)C=CCS(C)(=O)=O | 304.7
C-C: C[C](C)C + [CH]=CCS(C)(=O)=O | 415.2
C-C: [CH]=CC(C)(C)C + [CH2]S(C)(=O)=O | 439.4
C-S: [CH2]C=CC(C)(C)C + C[S](=O)=O | 248.3
C-S: CC(C)(C)C=CC[S](=O)=O + [CH3] | 301.9
C-H: [CH2]C(C)(C)C=CCS(C)(=O)=O + [H] | 427.9
C-H: CC(C)(C)[C]=CCS(C)(=O)=O + [H] | 453.3
C-H: CC(C)(C)C=[C]CS(C)(=O)=O + [H] | 461.2
C-H: CC(C)(C)C=C[CH]S(C)(=O)=O + [H] | 367.3
C-H: [CH2]S(=O)(=O)CC=CC(C)(C)C + [H] | 437.2